Conformers (calculated, gas phase, atoms numbered as in the SMILES, hydrogens last, machine-learned potential, ±0.1 kcal/mol)

O=C(CO/C(=N\O)[C@H]1CCCCO1)N[C@H]1CCCCOC1:

| conformer | shape | energy above the lowest (kcal/mol) |
| --- | --- | --- |
| 1 | O1-C2-C3-O4 -165°; C2-C3-O4-C5 -124°; C3-O4-C5-N6 -48°; C5-N6-O7-H24 -178°; O4-C5-C8-C9 -177°; C5 on C8 equatorial; hydrogen bond N14-H···O13 2.11 Å | 0.00 |
| 2 | O1-C2-C3-O4 -161°; C2-C3-O4-C5 -128°; C3-O4-C5-N6 -50°; C5-N6-O7-H24 -179°; O4-C5-C8-C9 179°; C5 on C8 axial; hydrogen bond N14-H···O13 2.17 Å | 0.16 |
| 3 | O1-C2-C3-O4 -157°; C2-C3-O4-C5 -126°; C3-O4-C5-N6 -48°; C5-N6-O7-H24 -179°; O4-C5-C8-C9 -179°; C5 on C8 equatorial; hydrogen bond N14-H···O13 2.06 Å | 1.12 |
| 4 | O1-C2-C3-O4 178°; C2-C3-O4-C5 -119°; C3-O4-C5-N6 55°; C5-N6-O7-H24 -177°; O4-C5-C8-C9 -65°; C5 on C8 axial | 4.99 |

O=C(CO/C(=N\O)[C@H]1CCCCO1)N[C@@H]1CCCCOC1:

| conformer | shape | energy above the lowest (kcal/mol) |
| --- | --- | --- |
| 1 | O1-C2-C3-O4 162°; C2-C3-O4-C5 122°; C3-O4-C5-N6 50°; C5-N6-O7-H24 180°; O4-C5-C8-C9 -64°; C5 on C8 equatorial; hydrogen bond N14-H···O13 2.05 Å | 0.00 |
| 2 | O1-C2-C3-O4 171°; C2-C3-O4-C5 -79°; C3-O4-C5-N6 134°; C5-N6-O7-H24 -177°; O4-C5-C8-C9 -49°; C5 on C8 equatorial; hydrogen bond N14-H···O7 2.08 Å | 1.31 |
| 3 | O1-C2-C3-O4 -162°; C2-C3-O4-C5 -122°; C3-O4-C5-N6 -50°; C5-N6-O7-H24 -179°; O4-C5-C8-C9 -179°; hydrogen bond N14-H···O13 1.95 Å | 2.61 |
| 4 | O1-C2-C3-O4 -178°; C2-C3-O4-C5 118°; C3-O4-C5-N6 -53°; C5-N6-O7-H24 179°; O4-C5-C8-C9 61°; C5 on C8 equatorial | 3.30 |
| 5 | O1-C2-C3-O4 -160°; C2-C3-O4-C5 -127°; C3-O4-C5-N6 -50°; C5-N6-O7-H24 -178°; O4-C5-C8-C9 -176°; hydrogen bond N14-H···O13 2.07 Å | 3.94 |

O=C(COC(=O)COc1cccnn1)Nc1conn1:

| conformer | shape | energy above the lowest (kcal/mol) |
| --- | --- | --- |
| 1 | O1-C2-C3-O4 -163°; C2-C3-O4-C5 -142°; C3-O4-C5-O6 -3°; O4-C5-C7-O8 -10°; C5-C7-O8-C9 -72° | 0.00 |
| 2 | O1-C2-C3-O4 -107°; C2-C3-O4-C5 -86°; C3-O4-C5-O6 -6°; O4-C5-C7-O8 -26°; C5-C7-O8-C9 -61°; hydrogen bond N15-H···O6 2.09 Å | 1.21 |
| 3 | O1-C2-C3-O4 -27°; C2-C3-O4-C5 -67°; C3-O4-C5-O6 -3°; O4-C5-C7-O8 164°; C5-C7-O8-C9 -68° | 3.65 |
| 4 | O1-C2-C3-O4 -113°; C2-C3-O4-C5 -87°; C3-O4-C5-O6 5°; O4-C5-C7-O8 -171°; C5-C7-O8-C9 -178°; hydrogen bond N15-H···O6 2.01 Å | 4.56 |

O=C(COC(=O)c1cc2nscc2nn1)NC(=O)c1nnno1:

| conformer | shape | energy above the lowest (kcal/mol) |
| --- | --- | --- |
| 1 | O1-C2-C3-O4 -4°; C2-C3-O4-C5 -74°; C3-O4-C5-O6 -5°; O4-C5-C7-C8 -22°; O1-C2-N16-C17 -176° | 0.00 |
| 2 | O1-C2-C3-O4 176°; C2-C3-O4-C5 179°; C3-O4-C5-O6 0°; O4-C5-C7-C8 179°; O1-C2-N16-C17 -1° | 0.92 |
| 3 | O1-C2-C3-O4 -2°; C2-C3-O4-C5 -74°; C3-O4-C5-O6 -3°; O4-C5-C7-C8 -176°; O1-C2-N16-C17 -177° | 1.84 |
| 4 | O1-C2-C3-O4 0°; C2-C3-O4-C5 -179°; C3-O4-C5-O6 0°; O4-C5-C7-C8 1°; O1-C2-N16-C17 179° | 2.09 |
| 5 | O1-C2-C3-O4 6°; C2-C3-O4-C5 -153°; C3-O4-C5-O6 1°; O4-C5-C7-C8 -174°; O1-C2-N16-C17 177° | 2.23 |